**Calculated binding of pairs of molecules (isolated molecules, best geometry found, against the relaxed molecules far apart, ±0.4 kJ/mol)**

pair: energy gained on contact (kJ/mol), closest contact
- hydrogen cyanide (C#N) with [SiH4]: 6, N···H 3.14 Å
- benzonitrile (N#Cc1ccccc1) with chlorine (ClCl): 13, N···Cl 2.96 Å
- N/C=C/F with formaldehyde (C=O): 17, H···O 2.22 Å